Enthalpies of isomers (calculated, gas phase, 298.15 K, ±0.012 eV)

**C10H13O3P**

{"isomer": "CP(C)CC(=O)/C=C(\\O)c1ccco1", "enthalpy_above_the_lowest_of_these_ev": 0.000}
{"isomer": "CP(C)CC(=O)/C=C(/O)c1ccco1", "enthalpy_above_the_lowest_of_these_ev": 0.502}

**C6H8O**

{"isomer": "C=CC(=C)C(C)=O", "enthalpy_above_the_lowest_of_these_ev": 0.000}
{"isomer": "C=CC(=O)C1CC1", "enthalpy_above_the_lowest_of_these_ev": 0.334}
{"isomer": "C#C/C=C\\[C@@H](C)O", "enthalpy_above_the_lowest_of_these_ev": 1.172}